Isomers, computed (isolated molecules, 298.15 K)

C7H5NO (±1.7 kJ/mol)

isomer,relative enthalpy (kJ/mol)
c1cnc2ccoc2c1,0.0
C=Cc1ccc(C#N)o1,87.2
C#Cc1cccnc1O,96.4
C#Cc1cc[nH]c(=O)c1,98.3
C#Cc1ncccc1O,124.7

C8H13F3N2O (±3 kJ/mol)

isomer,relative enthalpy (kJ/mol)
CC(=O)NC1CCN(C(F)(F)F)CC1,0.0
CC(=O)NN1CCC(C(F)(F)F)CC1,88.1
NN/C(=C/COC(F)(F)F)C1CCC1,287.8

C9H10ClN3OS (±1 kJ/mol)

isomer,relative enthalpy (kJ/mol)
CC[C@@]1(NC(=O)c2cccnn2)S[C@@H]1Cl,0.0
CC[C@@]1(NC(=O)c2cccnn2)S[C@H]1Cl,2.8